# Electron affinities of radicals (calculated, isolated molecules, 298.15 K, ±1.9 kJ/mol)

| radical | anion | electron affinity (kJ/mol) |
| --- | --- | --- |
| [NH]CCC=CF | [NH-]CCC=CF | 91 |
| [NH]CCC=Cc1ccccc1 | [NH-]CCC=Cc1ccccc1 | 97 |
| [NH]CCC=CON=O | [NH-]CCC=CON=O | 99 |
| [NH]CCC=CC(F)F | [NH-]CCC=CC(F)F | 111 |